## Enthalpies of isomers, computed (isolated molecules, 298.15 K, ±1.1 kJ/mol)

### C9H12O3

isomer: enthalpy above the lowest of these (kJ/mol)
CC(=O)C/C(=C/C(=O)O)C1CC1: 7
CC(=O)C/C(=C\C(=O)O)C1CC1: 0

### C7H13NO2

COC/C=C\CNC(C)=O: 3
COC/C=C/CNC(C)=O: 0

### C4H11NS

CSCCCN: 22
CCSCCN: 18
CCCSCN: 15
CS[C@@H](C)CN: 12
C[C@@H](CN)CS: 5
C[C@@H](N)CCS: 0

### C4H7F2NSi

FC(F)/N=C/C=C/[SiH3]: 73
N#CCC[SiH2]C(F)F: 18
N#C[C@@H](C[SiH3])C(F)F: 12
N#C[C@@H]([SiH3])CC(F)F: 0